## Effects of one substituent, computed (gas phase, 298.15 K, from a machine-learned potential, ±0.5 kcal/mol)

### Addition of hydrogen cyanide to the carbonyl group with C#N

| substituent | molecule | product | reaction enthalpy (kcal/mol) |
| --- | --- | --- | --- |
| dihydroxyboryl | CCCC(=O)B(O)O | CCCC(O)(C#N)B(O)O | -14.8 |
| carboxy | CCCC(=O)C(=O)O | CCCC(O)(C#N)C(=O)O | -11.5 |
| carbamoyl | CCCC(=O)C(N)=O | CCCC(O)(C#N)C(N)=O | -11.5 |
| carboxymethyl | CCCC(=O)CC(=O)O | CCCC(O)(C#N)CC(=O)O | -13.4 |
| phenyl | CCCC(=O)c1ccccc1 | CCCC(O)(C#N)c1ccccc1 | -8.8 |
| aminomethyl | CCCC(=O)CN | CCCC(O)(C#N)CN | -14.2 |
| vinyl | C=CC(=O)CCC | C=CC(O)(C#N)CCC | -9.5 |
| benzyl | CCCC(=O)Cc1ccccc1 | CCCC(O)(C#N)Cc1ccccc1 | -12.3 |
| isopropyl | CCCC(=O)C(C)C | CCCC(O)(C#N)C(C)C | -10.9 |
| H | CCCC=O | CCCC(O)C#N | -13.1 |

### Bond dissociation enthalpy

| substituent | molecule | product | bond dissociation enthalpy (kcal/mol) |
| --- | --- | --- | --- |
| vinyl | C=CC(C)CCOC | [CH2]C(C)C=C + [CH2]OC | 87.5 |
| H | CCCCOC | [CH2]CC + [CH2]OC | 86.4 |
| amino | COCCC(C)N | [CH2]OC + [CH2]C(C)N | 87.3 |
| ethyl | CCC(C)CCOC | [CH2]C(C)CC + [CH2]OC | 86.2 |
| carboxy | COCCC(C)C(=O)O | [CH2]OC + [CH2]C(C)C(=O)O | 87.8 |
| cyano | COCCC(C)C#N | [CH2]OC + [CH2]C(C)C#N | 89.3 |
| methyl | COCCC(C)C | [CH2]OC + [CH2]C(C)C | 86.4 |
| sulfooxy | COCCC(C)OS(=O)(=O)O | [CH2]OC + [CH2]C(C)OS(=O)(=O)O | 93.0 |
| methoxycarbonyl | COCCC(C)C(=O)OC | [CH2]OC + [CH2]C(C)C(=O)OC | 87.8 |
| benzyl | COCCC(C)Cc1ccccc1 | [CH2]OC + [CH2]C(C)Cc1ccccc1 | 86.5 |
| isopropyl | COCCC(C)C(C)C | [CH2]OC + [CH2]C(C)C(C)C | 85.8 |
| formyl | COCCC(C)C=O | [CH2]OC + [CH2]C(C)C=O | 87.3 |

| substituent | molecule | product | bond dissociation enthalpy (kcal/mol) |
| --- | --- | --- | --- |
| acetoxy | CC(=O)ON1CCC(C(N)=O)CC1=O | CC(=O)ON1[CH]CC(C(N)=O)CC1=O + [H] | 92.5 |
| methylsulfonyl | CS(=O)(=O)N1CCC(C(N)=O)CC1=O | CS(=O)(=O)N1[CH]CC(C(N)=O)CC1=O + [H] | 93.9 |
| fluoro | NC(=O)C1CCN(F)C(=O)C1 | NC(=O)C1C[CH]N(F)C(=O)C1 + [H] | 94.9 |
| nitro | NC(=O)C1CCN([N+](=O)[O-])C(=O)C1 | NC(=O)C1C[CH]N([N+](=O)[O-])C(=O)C1 + [H] | 95.2 |
| methoxycarbonyl | COC(=O)N1CCC(C(N)=O)CC1=O | COC(=O)N1[CH]CC(C(N)=O)CC1=O + [H] | 94.2 |
| tert-butyl | CC(C)(C)N1CCC(C(N)=O)CC1=O | CC(C)(C)N1[CH]CC(C(N)=O)CC1=O + [H] | 90.6 |
| hydroxymethyl | NC(=O)C1CCN(CO)C(=O)C1 | NC(=O)C1C[CH]N(CO)C(=O)C1 + [H] | 91.2 |
| isopropyl | CC(C)N1CCC(C(N)=O)CC1=O | CC(C)N1[CH]CC(C(N)=O)CC1=O + [H] | 90.5 |
| dimethylamino | CN(C)N1CCC(C(N)=O)CC1=O | CN(C)N1[CH]CC(C(N)=O)CC1=O + [H] | 91.6 |
| ethyl | CCN1CCC(C(N)=O)CC1=O | CCN1[CH]CC(C(N)=O)CC1=O + [H] | 90.6 |
| bromo | NC(=O)C1CCN(Br)C(=O)C1 | NC(=O)C1C[CH]N(Br)C(=O)C1 + [H] | 93.0 |
| carboxy | NC(=O)C1CCN(C(=O)O)C(=O)C1 | NC(=O)C1C[CH]N(C(=O)O)C(=O)C1 + [H] | 94.2 |